# Calculated reaction enthalpies from bond strengths (gas phase, 298.15 K, bond dissociation enthalpies in kcal/mol, ±0.5 kcal/mol)

C=CC(O)C(N)=O + N -> NO + C=CCC(N)=O
Broken: O-C in C=CC(O)C(N)=O 79.5, N-H in N 107.2
Formed: O-N in NO 63.6, C-H in C=CCC(N)=O 81.5
ΔH = 186.7 - 145.1 = 41.6 kcal/mol

NCC(O)CC(N)=O + F -> NF + CC(O)CC(N)=O
Broken: N-C in NCC(O)CC(N)=O 88.4, F-H in F 136.3
Formed: N-F in NF 69.7, C-H in CC(O)CC(N)=O 102.8
ΔH = 224.7 - 172.5 = 52.2 kcal/mol